# Enthalpies of homolysis, calculated (gas phase, 298.15 K, machine-learned potential, ±0.02 eV)

## CCC#CCC(C)=O

| bond | radicals formed | enthalpy of homolysis (eV) |
| --- | --- | --- |
| C-C | [CH2]C + [C]#CCC(C)=O | 5.407 |
| C-C | [C]#CCC + [CH2]C(C)=O | 5.108 |
| C-H | [CH2]CC#CCC(C)=O + [H] | 4.440 |
| C-H | [CH2]C(=O)CC#CCC + [H] | 4.162 |
| C-H | C[CH]C#CCC(C)=O + [H] | 3.833 |
| C-C | CCC#CC[C]=O + [CH3] | 3.709 |
| C-H | CCC#C[CH]C(C)=O + [H] | 3.581 |
| C-C | [CH3] + [CH2]C#CCC(C)=O | 3.409 |
| C-C | [CH2]C#CCC + C[C]=O | 3.093 |

## COc1coc(F)n1

| bond | radicals formed | enthalpy of homolysis (eV) |
| --- | --- | --- |
| C-F | COc1co[c]n1 + [F] | 5.697 |
| C-H | COc1[c]oc(F)n1 + [H] | 5.240 |
| C-O | C[O] + Fc1n[c]co1 | 4.686 |
| C-H | [CH2]Oc1coc(F)n1 + [H] | 4.272 |
| C-O | [CH3] + [O]c1coc(F)n1 | 2.536 |

## Oc1cccc(Cl)n1

| bond | radicals formed | enthalpy of homolysis (eV) |
| --- | --- | --- |
| C-H | Oc1cc[c]c(Cl)n1 + [H] | 5.035 |
| C-H | Oc1[c]ccc(Cl)n1 + [H] | 5.025 |
| C-O | [OH] + Clc1ccc[c]n1 | 5.015 |
| C-H | Oc1c[c]cc(Cl)n1 + [H] | 4.899 |
| O-H | [O]c1cccc(Cl)n1 + [H] | 4.179 |
| C-Cl | Oc1ccc[c]n1 + [Cl] | 4.063 |